# Calculated tautomeric equilibria (gas phase, 298.15 K, ±1.5 to 4 kJ/mol)

tautomer A: tautomer B | ΔH (A to B) (kJ/mol) | ΔG (A to B) (kJ/mol) | B at equilibrium (%)
CC(=O)Oc1cccc(Br)c1: C=C(O)Oc1cccc(Br)c1 | 102 | 104 | <1
C#Cc1cc(N)on1: C#CC1=NOC(=N)C1 | 38 | 38 | <1
C#Cc1cc(N)on1: C#Cc1cc(=N)o[nH]1 | 68 | 69 | <1
CC(=O)NCCOS(=O)(=O)O: C=C(O)NCCOS(=O)(=O)O | 96 | 95 | <1
CC(=O)NCCOS(=O)(=O)O: CC(O)=NCCOS(=O)(=O)O | 38 | 36 | <1
CCOc1c(NB(O)O)cc(S)c(NO)c1Sc1cc(F)ncn1: CCOC1=C(Sc2cc(F)ncn2)C(NO)=C(S)CC1=NB(O)O | 149 | 143 | <1
CCOc1c(NB(O)O)cc(S)c(NO)c1Sc1cc(F)ncn1: CCOC1=C(Sc2cc(F)ncn2)C(NO)C(=S)C=C1NB(O)O | 82 | 84 | <1
CCOc1c(NB(O)O)cc(S)c(NO)c1Sc1cc(F)ncn1: CCOC1=C(Sc2cc(F)ncn2)C(NO)C(=S)CC1=NB(O)O | 175 | 169 | <1
CCOc1c(NB(O)O)cc(S)c(NO)c1Sc1cc(F)ncn1: CCOC1=C(Sc2cc(F)ncn2)C(NO)C(S)=CC1=NB(O)O | 143 | 138 | <1